Computed positions (Å) and forces (eV/Å, ±0.009), distorted molecules. Atoms in the order of the SMILES, hydrogens last

CC(=O)[C@@H]1CSCS1:

Energy above the relaxed shape: 1.306 eV

atom x y z Fx Fy Fz
C1 0.289 2.274 0.304 2.235 3.586 -1.655
C2 -0.098 1.051 -0.309 -6.054 -2.373 -2.620
O3 -1.294 1.003 -0.866 5.142 -0.414 1.926
C4 0.783 -0.220 -0.120 -2.728 0.233 -1.563
C5 0.507 -1.340 -1.195 -1.591 4.661 -1.210
S6 -0.667 -2.455 -0.600 -1.055 -1.824 -0.131
C7 -1.050 -1.684 0.925 0.556 1.632 1.353
S8 0.504 -0.801 1.521 -1.062 -1.007 0.200
H9 0.660 2.150 1.264 1.030 -0.430 1.751
H10 1.134 2.811 -0.332 -1.377 -1.234 1.201
H11 -0.477 3.031 0.381 -0.553 -0.229 -0.310
H12 1.750 0.096 -0.177 2.842 0.734 -0.179
H13 1.393 -1.756 -1.501 2.048 -1.424 -0.334
H14 0.115 -0.759 -2.142 0.473 -1.062 1.765
H15 -1.844 -0.925 0.927 0.211 -0.258 -0.462
H16 -1.279 -2.404 1.684 -0.118 -0.595 0.267

C#CCC[C@@H](O)CO:

Energy above the relaxed shape: 0.230 eV

atom x y z Fx Fy Fz
C1 -1.274 -2.664 1.160 -0.025 -0.014 0.002
C2 -0.240 -2.058 1.021 0.003 -0.003 -0.007
C3 0.998 -1.301 0.837 -0.012 0.013 0.043
C4 0.777 0.182 0.519 -0.004 -0.003 -0.010
C5 0.046 0.432 -0.793 -0.019 0.066 0.074
O6 -1.344 0.140 -0.707 -0.023 0.064 0.003
C7 0.110 1.888 -1.211 1.009 -0.076 -0.554
O8 -0.414 2.766 -0.270 -4.031 -1.282 1.047
H9 -2.177 -3.208 1.293 0.015 0.010 0.000
H10 1.593 -1.392 1.747 -0.003 0.001 -0.012
H11 1.574 -1.765 0.035 0.019 -0.013 -0.020
H12 0.228 0.665 1.326 0.004 0.001 0.009
H13 1.758 0.658 0.463 -0.007 0.003 -0.006
H14 0.508 -0.171 -1.586 -0.008 0.015 -0.009
H15 -1.458 -0.700 -0.256 -0.021 -0.034 0.027
H16 -0.372 1.994 -2.188 -0.071 -0.003 0.007
H17 1.147 2.209 -1.301 0.168 -0.268 -0.291
H18 -1.377 2.361 -0.104 3.007 1.525 -0.301

CS(=O)(=O)/C=C/c1ccc([N+](=O)[O-])cc1:

Energy above the relaxed shape: 5.598 eV

atom x y z Fx Fy Fz
C1 3.767 0.278 2.252 0.931 0.633 1.801
S2 2.307 1.237 2.558 5.218 3.987 -8.674
O3 1.669 0.619 3.590 -3.232 -1.550 3.973
O4 2.729 2.660 2.420 -1.225 -2.604 1.456
C5 1.523 0.964 0.850 -9.335 -7.301 16.939
C6 0.254 0.255 1.111 3.014 2.003 -3.539
C7 -0.726 -0.029 -0.016 5.247 2.352 1.254
C8 -1.549 -1.011 0.069 -7.022 -4.844 4.113
C9 -2.526 -1.339 -0.913 1.290 -2.417 6.967
C10 -2.361 -0.724 -1.986 -3.239 1.270 -8.312
N11 -3.296 -1.078 -3.130 1.154 1.287 -5.877
O12 -4.217 -1.831 -3.026 -0.451 -0.394 1.449
O13 -2.999 -0.632 -4.406 -0.390 -0.932 4.978
C14 -1.471 0.204 -2.311 5.108 2.102 -1.658
C15 -0.533 0.465 -1.270 -2.399 0.669 -2.972
H16 4.351 0.612 1.463 0.345 1.162 -2.093
H17 4.494 0.468 3.046 -0.484 -0.260 0.610
H18 3.651 -0.760 2.096 -0.782 -1.090 0.271
H19 1.765 1.216 0.051 4.365 4.606 -12.243
H20 0.000 -0.265 2.011 0.235 0.360 0.774
H21 -1.908 -1.418 1.102 1.428 0.486 -1.663
H22 -3.307 -1.988 -0.667 -0.860 -0.923 -0.035
H23 -1.274 0.454 -3.459 -0.722 -0.221 2.979
H24 0.231 1.117 -1.463 1.809 1.619 -0.497

COCCOCCl:

Energy above the relaxed shape: 5.321 eV

atom x y z Fx Fy Fz
C1 -1.468 0.343 -1.900 2.865 -6.610 1.884
O2 -0.735 0.156 -0.528 -7.878 -5.551 -5.001
C3 0.132 1.058 -0.476 7.306 0.778 3.158
C4 0.680 0.724 1.067 9.332 1.361 -9.256
O5 1.504 -0.391 1.049 -0.430 -3.967 2.257
C6 0.902 -1.669 1.540 -3.076 0.746 -6.127
Cl7 0.468 -1.744 3.269 0.696 -0.094 -1.011
H8 -0.835 0.099 -2.726 1.315 0.177 -0.169
H9 -1.758 1.244 -1.952 -2.114 6.713 -0.156
H10 -2.260 -0.333 -2.104 -0.984 -0.706 1.015
H11 1.000 0.859 -1.289 -1.537 1.408 1.714
H12 -0.311 1.981 -0.277 -0.087 2.534 -0.859
H13 -0.046 0.915 1.599 -7.065 0.738 6.104
H14 1.488 1.459 1.102 -0.571 0.774 0.921
H15 -0.226 -1.580 0.753 2.857 -0.755 2.989
H16 1.417 -2.608 0.944 -0.628 2.452 2.537

O=C(CCO)C[C@@H](O)c1cccs1:

Energy above the relaxed shape: 1.529 eV

atom x y z Fx Fy Fz
O1 0.880 1.594 0.529 -0.180 2.146 2.392
C2 1.129 0.716 -0.214 -0.503 -2.386 -5.247
C3 0.784 0.806 -1.756 1.070 3.291 2.587
C4 0.268 2.269 -1.954 -0.528 -1.408 -4.419
O5 1.209 3.321 -1.851 -0.326 -1.168 1.837
C6 1.695 -0.603 0.075 1.296 3.536 7.708
C7 1.012 -1.144 1.376 -1.698 -1.295 -0.856
O8 1.125 -0.353 2.494 0.556 2.343 0.192
C9 -0.511 -1.383 1.079 1.987 -0.583 -0.806
C10 -1.601 -0.905 1.698 -0.786 -0.608 -0.322
C11 -2.833 -1.346 1.151 1.263 -0.557 -1.766
C12 -2.602 -2.117 0.037 -2.614 -0.961 -0.783
S13 -0.957 -2.374 -0.274 0.226 0.022 0.052
H14 0.049 0.065 -1.951 -0.642 -0.638 -0.413
H15 1.725 0.649 -2.289 -0.273 -0.143 -0.181
H16 -0.089 2.279 -3.024 0.558 0.191 0.696
H17 -0.664 2.438 -1.475 -0.489 0.246 1.343
H18 1.334 3.277 -0.882 0.492 0.759 -0.590
H19 2.715 -0.392 0.467 -0.138 -0.402 -0.718
H20 1.659 -1.262 -0.630 -0.081 -3.583 -4.358
H21 1.475 -2.114 1.637 -0.258 0.361 -0.226
H22 1.087 0.615 2.222 -0.101 -1.727 0.307
H23 -1.540 -0.329 2.545 0.233 1.344 1.776
H24 -3.817 -1.051 1.364 -0.897 0.381 0.773
H25 -3.446 -2.592 -0.594 1.832 0.838 1.021

CCC(=S)OCC1CCC1:

Energy above the relaxed shape: 1.125 eV

atom x y z Fx Fy Fz
C1 0.115 3.247 -0.191 -0.023 0.014 0.010
C2 -0.929 2.605 0.723 -0.012 -0.001 -0.018
C3 -0.327 1.470 1.501 0.017 0.013 0.050
S4 0.151 1.568 3.059 -0.009 0.002 -0.018
O5 -0.202 0.400 0.721 0.003 -0.034 -0.038
C6 0.404 -0.782 1.268 0.043 0.006 0.159
C7 0.432 -1.828 0.188 0.243 0.759 1.577
C8 -0.867 -2.192 -0.565 -0.482 -0.485 2.168
C9 0.070 -2.439 -1.654 -3.434 2.542 -8.074
C10 1.082 -1.506 -1.177 1.695 0.298 1.497
H11 -0.335 4.053 -0.768 0.005 0.000 0.003
H12 0.524 2.516 -0.885 0.004 -0.020 -0.019
H13 0.931 3.660 0.398 0.016 0.008 0.009
H14 -1.753 2.211 0.127 0.000 0.002 -0.002
H15 -1.320 3.335 1.426 0.003 -0.001 0.002
H16 -0.182 -1.100 2.131 -0.007 0.010 0.012
H17 1.405 -0.527 1.617 0.002 0.015 0.004
H18 0.883 -2.728 0.610 -0.010 0.005 -0.016
H19 -1.517 -1.323 -0.647 0.156 -0.036 -0.358
H20 -1.441 -3.043 -0.206 -0.032 0.060 0.166
H21 -0.432 -2.020 -2.782 1.255 -1.212 2.649
H22 0.313 -3.401 -1.958 0.754 -1.849 0.328
H23 2.122 -1.790 -1.324 0.077 0.095 0.134
H24 0.955 -0.453 -1.422 -0.265 -0.189 -0.229